## Bonds broken and formed (computed, isolated molecules, 298.15 K, bond dissociation enthalpies in kcal/mol, machine-learned potential, ±0.6 kcal/mol)

CSC1CCCC(Cc2ccccc2)N1 + Br → CSC1CCCC(Br)N1 + Cc1ccccc1: ΔH 4.9 kcal/mol
  broken: C-C in CSC1CCCC(Cc2ccccc2)N1 74.3, Br-H in Br 87.2
  formed: C-Br in CSC1CCCC(Br)N1 67.1, C-H in Cc1ccccc1 89.5